Proton affinity by substituent (calculated, isolated molecules, 298.15 K, ±2 kJ/mol)

{"substituent": "tert-butyl", "molecule": "C=CN1CCN(C(C)(C)C)CC1", "product": "C=CN1CC[NH+](C(C)(C)C)CC1", "proton_affinity_kj_per_mol": 979}
{"substituent": "mercapto", "molecule": "C=CN1CCN(S)CC1", "product": "C=CN1CC[NH+](S)CC1", "proton_affinity_kj_per_mol": 894}
{"substituent": "bromo", "molecule": "C=CN1CCN(Br)CC1", "product": "C=CN1CC[NH+](Br)CC1", "proton_affinity_kj_per_mol": 893}
{"substituent": "acetamido", "molecule": "C=CN1CCN(NC(C)=O)CC1", "product": "C=CN1CC[NH+](NC(C)=O)CC1", "proton_affinity_kj_per_mol": 933}
{"substituent": "acetoxy", "molecule": "C=CN1CCN(OC(C)=O)CC1", "product": "C=CN1CC[NH+](OC(C)=O)CC1", "proton_affinity_kj_per_mol": 928}
{"substituent": "cyclopropyl", "molecule": "C=CN1CCN(C2CC2)CC1", "product": "C=CN1CC[NH+](C2CC2)CC1", "proton_affinity_kj_per_mol": 952}
{"substituent": "methyl", "molecule": "C=CN1CCN(C)CC1", "product": "C=CN1CC[NH+](C)CC1", "proton_affinity_kj_per_mol": 953}
{"substituent": "aminomethyl", "molecule": "C=CN1CCN(CN)CC1", "product": "C=CN1CC[NH+](CN)CC1", "proton_affinity_kj_per_mol": 969}
{"substituent": "amino", "molecule": "C=CN1CCN(N)CC1", "product": "C=CN1CC[NH+](N)CC1", "proton_affinity_kj_per_mol": 930}
{"substituent": "dimethylamino", "molecule": "C=CN1CCN(N(C)C)CC1", "product": "C=CN1CC[NH+](N(C)C)CC1", "proton_affinity_kj_per_mol": 949}
{"substituent": "ethyl", "molecule": "C=CN1CCN(CC)CC1", "product": "C=CN1CC[NH+](CC)CC1", "proton_affinity_kj_per_mol": 962}
{"substituent": "methylthio", "molecule": "C=CN1CCN(SC)CC1", "product": "C=CN1CC[NH+](SC)CC1", "proton_affinity_kj_per_mol": 917}
{"substituent": "trifluoromethyl", "molecule": "C=CN1CCN(C(F)(F)F)CC1", "product": "C=CN1CC[NH+](C(F)(F)F)CC1", "proton_affinity_kj_per_mol": 854}
{"substituent": "isopropyl", "molecule": "C=CN1CCN(C(C)C)CC1", "product": "C=CN1CC[NH+](C(C)C)CC1", "proton_affinity_kj_per_mol": 972}
{"substituent": "cyano", "molecule": "C=CN1CCN(C#N)CC1", "product": "C=CN1CC[NH+](C#N)CC1", "proton_affinity_kj_per_mol": 803}
{"substituent": "hydroxy", "molecule": "C=CN1CCN(O)CC1", "product": "C=CN1CC[NH+](O)CC1", "proton_affinity_kj_per_mol": 900}
{"substituent": "fluoro", "molecule": "C=CN1CCN(F)CC1", "product": "C=CN1CC[NH+](F)CC1", "proton_affinity_kj_per_mol": 867}
{"substituent": "phenyl", "molecule": "C=CN1CCN(c2ccccc2)CC1", "product": "C=CN1CC[NH+](c2ccccc2)CC1", "proton_affinity_kj_per_mol": 968}
{"substituent": "benzyl", "molecule": "C=CN1CCN(Cc2ccccc2)CC1", "product": "C=CN1CC[NH+](Cc2ccccc2)CC1", "proton_affinity_kj_per_mol": 969}
{"substituent": "H", "molecule": "C=CN1CCNCC1", "product": "C=CN1CC[NH2+]CC1", "proton_affinity_kj_per_mol": 935}